Bonds broken and formed, computed (gas phase, 298.15 K, bond dissociation enthalpies in kcal/mol, from a machine-learned potential, ±0.5 kcal/mol)

CC(=O)CNOC(C)=O + methane, C → acetone, CC(C)=O + CC(=O)CNO
Broken: C-O in CC(=O)CNOC(C)=O 68.8, C-H in methane, C 104.7
Formed: C-C in acetone, CC(C)=O 84.2, O-H in CC(=O)CNO 75.6
ΔH = 173.5 - 159.8 = 13.7 kcal/mol

CC(=O)ONCCF + hydrogen, [H][H] → ONCCF + acetaldehyde, CC=O
Broken: O-C in CC(=O)ONCCF 68.4, H-H in hydrogen, [H][H] 104.1
Formed: O-H in ONCCF 76.0, C-H in acetaldehyde, CC=O 89.1
ΔH = 172.5 - 165.1 = 7.4 kcal/mol